Computed isomers of C16H19N5O2S (gas phase, 298.15 K, machine-learned potential, ±1 kcal/mol):

isomer	ΔH relative to the lowest isomer listed (kcal/mol)
CC(=O)n1nc(NC(=O)c2c(N)ncc3c2CCC[C@H]3S)cc1C	0.0
O=C[C@H]1CCC[C@@H](CNc2ccc(NC(=O)c3nnsn3)cc2)C1	38.3
O=C(O[C@H](S[C@H]1CNCN1)c1ccccc1)[C@H]1CCc2n[nH]nc21	55.1
CCc1cnoc1CSc1nnc2cc(O)c(C(C)(C)N)cc2n1	66.9
C#CO[C@H](CCc1cncnc1)c1nsc(C(N)=O)c1CCCN	75.3
CC(=O)[C@H]1C[C@H]([C@@H](C)c2cn[nH]c2)[C@@H](CC(=O)c2cnnnc2)S1	80.0
CC(=O)c1c(/N=N/[C@H]2CCCC[C@@H]3SCC[C@@H]23)cnc2nnoc12	92.1
C#C[C@H](C=C)Sc1nncnc1NC(=O)[C@@]12CCNC[C@@H]1CCO2	105.9